Distorted molecules, calculated positions (Å) and forces (eV/Å, ±0.009). Atoms in the order of the SMILES, hydrogens last

C=C[C@H](OC/C=C/C(C)=O)OC(C)=O:

Energy above the relaxed shape: 6.49 eV

Positions:
C1 2.26 0.29 -2.52
C2 2.35 0.72 -1.29
C3 1.57 0.33 -0.07
O4 1.00 1.44 0.38
C5 -0.31 1.27 1.01
C6 -1.61 1.16 0.17
C7 -2.20 0.07 0.21
C8 -3.44 -0.26 -0.59
C9 -3.70 0.79 -1.58
O10 -4.04 -1.17 -0.53
O11 2.20 -0.43 0.93
C12 1.63 -1.36 1.51
C13 2.68 -2.06 2.33
O14 0.50 -1.75 1.27
H15 1.47 -0.40 -2.71
H16 2.96 0.48 -3.27
H17 3.32 1.42 -0.89
H18 0.65 -0.29 -0.52
H19 -0.13 0.48 1.83
H20 -0.51 2.25 1.75
H21 -1.61 1.84 -0.42
H22 -1.88 -0.86 1.00
H23 -4.56 0.34 -2.23
H24 -2.85 0.85 -2.41
H25 -4.01 1.72 -1.05
H26 3.48 -2.29 1.85
H27 2.89 -1.34 3.32
H28 2.08 -3.10 2.69

Forces:
C1 -1.10 -0.95 0.68
C2 4.91 1.98 3.78
C3 -4.69 -2.38 -4.39
O4 -1.92 2.79 1.47
C5 -0.03 1.94 4.43
C6 7.49 -3.00 7.07
C7 -3.85 -9.26 2.92
C8 8.74 11.57 -0.87
C9 -1.54 0.00 -4.05
O10 -7.69 -12.48 1.55
O11 3.56 5.36 -2.81
C12 -2.30 -5.33 0.97
C13 -7.38 -0.30 7.21
O14 0.76 0.32 0.89
H15 -0.47 -0.41 -0.46
H16 0.82 0.65 -1.02
H17 -2.57 -1.65 -1.52
H18 2.12 0.38 1.07
H19 -0.93 0.68 -1.64
H20 0.99 -2.05 -2.22
H21 -1.19 8.13 -7.17
H22 -0.69 2.81 -2.26
H23 1.22 1.36 1.34
H24 -1.38 0.53 2.17
H25 0.52 -0.38 -1.01
H26 4.96 -1.07 -2.99
H27 -0.33 -2.10 -2.54
H28 1.96 2.87 -0.60

C=C(C)C(=O)C1CC1:

Energy above the relaxed shape: 3.96 eV

Positions:
C1 -1.61 -1.04 -0.97
C2 -0.29 -0.72 -1.22
C3 0.54 -1.30 -2.19
C4 0.43 0.04 -0.07
O5 1.74 0.15 -0.13
C6 -0.30 0.52 0.97
C7 0.71 0.69 2.37
C8 0.33 1.83 1.44
H9 -2.36 -0.38 -0.23
H10 -2.20 -1.52 -1.77
H11 -0.14 -1.91 -2.83
H12 0.97 -0.46 -2.67
H13 1.25 -2.02 -1.90
H14 -1.28 0.36 1.26
H15 -0.01 0.57 3.35
H16 1.55 0.43 2.26
H17 -0.50 2.54 1.93
H18 1.14 2.42 0.90

Forces:
C1 -1.16 2.69 -0.52
C2 -2.84 0.64 6.00
C3 -1.04 -1.73 -2.96
C4 4.98 -2.43 -4.60
O5 -4.48 -0.32 0.02
C6 2.95 2.72 4.52
C7 -16.32 5.14 1.11
C8 -1.69 2.37 2.90
H9 2.42 -2.03 -1.75
H10 0.51 -0.13 0.72
H11 0.54 0.73 -0.37
H12 0.97 0.31 -1.18
H13 1.20 -0.28 0.96
H14 -1.56 -0.41 -0.09
H15 2.47 0.20 -2.59
H16 12.35 -4.67 -1.26
H17 2.01 -1.41 -1.33
H18 -1.31 -1.41 0.41